A distorted molecule: calculated positions (Å) and forces (eV/Å, ±0.009); atoms in the order of the SMILES, hydrogens last

C=C[C@H](S/C=C\CC)C1CCC1

Energy above the relaxed shape: 8.538 eV

atom x y z Fx Fy Fz
C1 0.855 -2.839 -1.018 -4.074 -18.843 0.613
C2 1.174 -1.728 -1.039 3.247 16.101 -7.698
C3 0.839 -0.517 -0.318 1.344 -2.125 5.561
S4 -0.341 0.743 -0.676 -0.117 -0.957 -0.854
C5 -1.637 -0.388 -0.783 -6.728 4.952 -0.795
C6 -3.007 0.093 -0.969 4.036 0.106 -0.156
C7 -3.305 1.562 -1.101 -2.073 -1.673 5.905
C8 -4.403 1.874 0.161 -2.297 -7.226 -4.339
C9 2.137 0.127 0.071 1.293 0.663 4.674
C10 3.215 -0.647 0.858 1.497 -4.559 3.210
C11 3.567 0.557 1.942 -5.384 -0.996 -12.555
C12 2.197 1.032 1.420 1.003 4.143 -4.214
H13 1.039 -3.670 -1.844 -0.096 2.191 1.446
H14 0.420 -3.395 -0.170 -0.087 0.678 0.048
H15 1.443 -1.419 -2.147 0.435 -0.305 1.810
H16 0.487 -1.116 0.666 0.301 1.993 -1.121
H17 -1.613 -1.367 -0.982 1.264 -3.674 -0.117
H18 -3.895 -0.526 -1.092 0.624 -0.488 0.019
H19 -3.784 1.842 -1.980 -0.219 0.892 -1.477
H20 -2.633 2.150 -0.531 1.837 0.920 -1.248
H21 -4.723 2.788 0.103 -1.460 5.290 0.201
H22 -4.272 1.432 1.082 1.705 -0.238 2.119
H23 -5.446 1.188 -0.016 2.271 1.765 -0.289
H24 2.695 0.637 -0.660 0.056 0.843 -1.443
H25 2.725 -1.588 1.594 0.948 2.642 -2.183
H26 4.111 -1.221 0.376 -1.589 1.267 0.395
H27 3.715 0.390 2.818 1.534 -2.122 10.150
H28 4.167 1.185 1.466 3.540 2.343 -1.383
H29 1.520 0.949 2.119 -4.169 -1.687 3.213
H30 1.955 2.176 1.156 1.358 -1.898 0.505